Reaction enthalpies from bond strengths, calculated (isolated molecules, 298.15 K, bond dissociation enthalpies in kcal/mol, ±0.6 kcal/mol)

CC(=O)Nc1ccc(Br)cc1OC(C)=O + [H][H] → CC(N)=O + CC(=O)Oc1cccc(Br)c1: ΔH -10.6 kcal/mol
  broken: N-C in CC(=O)Nc1ccc(Br)cc1OC(C)=O 112.2, H-H in [H][H] 104.1
  formed: N-H in CC(N)=O 111.6, C-H in CC(=O)Oc1cccc(Br)c1 115.3